Geometry, computed (isolated molecules, Å, at the energy minimum)

15
C4H8O2S
H -1.85 -0.94 -1.94
O 0.23 0.87 1.54
H 1.76 2.33 -0.00
C -2.13 -0.84 -0.90
O -1.23 -1.28 1.53
H 2.77 1.24 0.95
S -0.87 -1.62 0.11
H -0.45 0.19 1.76
H 2.55 0.95 -0.79
C 0.49 -0.59 -0.32
H -3.07 -1.35 -0.70
C 0.87 0.46 0.43
H 1.07 -0.91 -1.17
H -2.20 0.21 -0.61
C 2.06 1.29 0.12
SMILES: C/C(O)=C/[S@](C)=O

20
C7H10O3
H 1.99 -2.94 3.43
H 2.27 -0.29 0.16
C 1.56 -1.11 0.21
H 0.14 -0.18 -1.99
H -1.58 -1.27 -0.26
H -0.90 2.96 -1.82
H 1.72 -1.77 -0.64
O -0.13 0.28 1.25
O -0.73 -1.61 0.05
C -1.48 2.50 -1.02
O -2.37 0.30 -1.12
C 0.14 -0.53 0.13
C 1.87 -2.42 2.51
H -2.52 2.82 -1.09
H -0.06 -0.29 2.02
C 1.75 -1.85 1.46
H 0.76 1.18 -1.03
C -1.39 1.01 -1.09
C 0.00 0.40 -1.08
H -1.05 2.83 -0.08
SMILES: C#CCC(O)(O)CC(C)=O

40
C14H24S2
H -0.26 -0.38 -1.90
C -0.64 1.99 -0.59
H -3.26 -0.98 -2.17
H -1.23 2.89 -0.40
H 2.79 -0.54 1.39
H 0.03 -1.06 1.04
H 2.98 -0.89 -2.21
C -2.49 -1.74 -2.25
C 2.79 -0.70 -1.15
H 1.55 0.93 -1.80
H -2.99 -2.70 -2.38
H -1.91 -1.54 -3.15
H -0.86 2.87 1.92
H -2.28 0.89 -1.45
H -0.99 1.11 2.00
C -0.73 -0.50 -0.92
S 0.82 1.96 3.28
C -1.60 -1.77 -1.01
H 3.72 -0.81 -0.61
C 0.42 -0.68 0.09
C 0.42 1.86 0.51
C 2.24 0.40 1.52
C 1.28 0.58 0.33
H 2.92 1.44 -0.82
H -0.16 2.13 -1.56
H -2.95 -2.99 0.14
H 1.10 2.71 0.45
H 2.97 1.21 1.49
H 0.88 -0.42 3.01
C 1.61 0.38 2.90
C -0.28 1.94 1.87
H 2.38 0.23 3.66
S 1.60 -1.94 -0.52
H -3.22 -1.27 0.35
C -2.44 -2.03 0.23
C -1.54 0.76 -0.65
C 2.15 0.67 -0.93
H -0.90 -2.61 -1.13
H -1.85 -2.05 1.14
H -2.10 0.67 0.28
SMILES: CC(C)[C@H]1CC[C@H]2CSCC[C@]23CCS[C@H]13

40
C14H24S2
S -1.13 1.54 -1.51
H -3.48 -2.18 0.66
H 0.80 -0.59 -2.18
S 4.03 -0.07 0.96
C -0.43 0.79 0.01
C -3.07 1.19 1.32
C 2.89 -1.26 0.22
H 3.13 -1.39 -0.84
H -1.09 -1.39 -1.37
H 3.71 1.38 -0.93
C -2.78 -0.10 0.56
H -3.18 -1.42 2.23
H 0.21 1.33 -3.48
C -0.92 -1.63 -0.32
H 1.61 2.52 -0.20
H -0.45 1.56 0.78
H 1.69 1.68 1.34
C 1.21 0.35 -1.82
H -3.14 0.01 -0.47
C -1.28 -0.40 0.51
H 0.96 2.45 -2.33
H -1.58 -2.47 -0.08
H -4.61 -0.99 1.30
H 3.94 2.25 0.57
C 3.42 1.41 0.11
H 1.26 -0.74 1.47
C 0.54 -2.05 -0.08
H 2.26 0.39 -2.12
H -0.97 -0.59 1.54
H 0.58 -2.83 0.68
C 1.91 1.59 0.28
H -4.15 1.35 1.40
C 1.42 -0.89 0.40
H -2.65 2.07 0.83
H 0.96 -2.48 -0.99
H 3.10 -2.21 0.72
C 0.43 1.50 -2.43
C 1.06 0.44 -0.29
H -2.67 1.14 2.33
C -3.55 -1.24 1.22
SMILES: CC(C)[C@H]1CC[C@H]2CSCC[C@@]23CCS[C@@H]13